**Tautomeric equilibria, computed (gas phase, 298.15 K, ±1.2 to 3 kJ/mol)**

| tautomer A | tautomer B | ΔH (A to B) (kJ/mol) | ΔG (A to B) (kJ/mol) | B at equilibrium (%) |
| --- | --- | --- | --- | --- |
| C=CCOCCC=C1C=CC(=N)C=C1 | C=CCOCC=Cc1ccc(N)cc1 | -74 | -75 | >99 |
| C#CCOC=C(O)O | C#CCOCC(=O)O | -103 | -100 | >99 |
| O=C1C=NC(=C(O)O)N=C1 | O=C(O)c1ncc(O)cn1 | -68 | -71 | >99 |
| O=C1C=NC(C(=O)O)N=C1 | O=C(O)c1ncc(O)cn1 | -99 | -96 | >99 |
| O=C1C=NC(C(=O)O)=NC1 | O=C(O)c1ncc(O)cn1 | -92 | -89 | >99 |
| CC(O)=NCCc1cccc(C2CC2)c1 | CC(=O)NCCc1cccc(C2CC2)c1 | -57 | -58 | >99 |
| C=C(O)NCCc1cccc(C2CC2)c1 | CC(=O)NCCc1cccc(C2CC2)c1 | -109 | -111 | >99 |
| COCS(=O)(=O)NCN=C(C)O | COCS(=O)(=O)NCNC(C)=O | -67 | -67 | >99 |
| C=C(O)NCNS(=O)(=O)COC | COCS(=O)(=O)NCNC(C)=O | -115 | -118 | >99 |
| C#CCCN(C)C(O)=CS | C#CCCN(C)C(=O)CS | -76 | -79 | >99 |
| C#CCCN(C)C(O)C=S | C#CCCN(C)C(=O)CS | -118 | -121 | >99 |
| C=CCCC=N | C=CCC=CN | 5 | 7 | 5 |
| C=C(O)c1ccc2ccc(C)cc2n1 | CC(=O)c1ccc2ccc(C)cc2n1 | -32 | -35 | >99 |
| CP(C)C=C(O)NCCCO | CP(C)CC(=O)NCCCO | -91 | -88 | >99 |
| CP(C)CC(O)=NCCCO | CP(C)CC(=O)NCCCO | -71 | -68 | >99 |
| C=CC(=CO)CC(C=C)C(F)F | C=CC(C=O)CC(C=C)C(F)F | -14 | -17 | >99 |
| CC1=C(O)OC(O)C1 | CC1CC(O)OC1=O | -101 | -98 | >99 |
| [O-][N+](O)=C=CCc1ccccc1 | O=[N+]([O-])C=CCc1ccccc1 | -161 | -158 | >99 |